## Calculated bonds broken and formed (isolated molecules, 298.15 K, bond dissociation enthalpies in kJ/mol, machine-learned potential, ±2 kJ/mol)

CSC#[N+][O-] + S (hydrogen sulfide) → CS (methanethiol) + [O-][N+]#CS; broken C-S in CSC#[N+][O-] 247.8, S-H in S (hydrogen sulfide) 380.5; formed C-S in CS (methanethiol) 311.1, S-H in [O-][N+]#CS 296.5; ΔH 628.3 - 607.6 = 20.7 kJ/mol

O=C(CF)c1cccc(Br)c1 + Br (hydrogen bromide) → Brc1cccc(Br)c1 + O=CCF; broken C-C in O=C(CF)c1cccc(Br)c1 405.9, Br-H in Br (hydrogen bromide) 364.7; formed C-Br in Brc1cccc(Br)c1 341.1, C-H in O=CCF 376.6; ΔH 770.6 - 717.7 = 52.9 kJ/mol

COc1nccc(Cc2ccccc2)n1 + S (hydrogen sulfide) → Sc1nccc(Cc2ccccc2)n1 + CO (methanol); broken C-O in COc1nccc(Cc2ccccc2)n1 449.4, S-H in S (hydrogen sulfide) 380.5; formed C-S in Sc1nccc(Cc2ccccc2)n1 364.4, O-H in CO (methanol) 438.1; ΔH 829.9 - 802.5 = 27.4 kJ/mol

O=CCC(O)(O)c1ccc(F)cc1 + C (methane) → Cc1ccc(C(O)(O)CC=O)cc1 + F (hydrogen fluoride); broken C-F in O=CCC(O)(O)c1ccc(F)cc1 530.2, C-H in C (methane) 438.0; formed C-C in Cc1ccc(C(O)(O)CC=O)cc1 432.7, F-H in F (hydrogen fluoride) 570.3; ΔH 968.2 - 1003.0 = -34.8 kJ/mol